Computed reaction enthalpies from bond strengths (gas phase, 298.15 K, bond dissociation enthalpies in kJ/mol, ±2 kJ/mol):

CN(CC(C)(C)C)C(=O)CCF + hydrogen sulfide (S) -> O=C(S)CCF + CNCC(C)(C)C
Broken: C-N in CN(CC(C)(C)C)C(=O)CCF 380, S-H in hydrogen sulfide (S) 380
Formed: C-S in O=C(S)CCF 312, N-H in CNCC(C)(C)C 389
ΔH = 760 - 701 = 59 kJ/mol